# Calculated geometry (gas phase, Å, at the energy minimum)

## FC(F)[C@@H]1N[C@@H]1OC(F)(F)F, C4H4F5NO

Rotational constants (GHz): 2.076, 0.692, 0.632

15
C4H4F5NO
C 1.7692 1.0258 0.3968
C -1.2652 -0.2157 0.0015
F 1.4564 0.4036 1.5408
F 3.0141 0.7342 0.0880
H -0.7272 -0.3748 -1.9658
F 1.6825 2.3354 0.6381
O 0.9815 0.6399 -0.6225
H -0.6067 1.9206 -0.1852
N -1.2656 0.2677 -1.3914
C -0.7029 -1.5717 0.3313
H -0.1254 -1.5909 1.2532
H -2.1617 0.0101 0.5626
F 0.0826 -2.0328 -0.6715
F -1.7362 -2.4434 0.4635
C -0.3955 0.8920 -0.4393

## O=Cc1c(OC[C@@H]2NC[C@@H]3COCC[C@@H]32)ncnc1C(=O)O, C14H17N3O5

Rotational constants (GHz): 0.579, 0.148, 0.132

39
C14H17N3O5
C -0.4637 -3.8376 0.7218
H -2.1945 3.7059 -3.8709
H 1.6679 -0.8359 3.3211
C -1.3236 3.2983 -1.8282
C -0.0814 1.5813 -2.6112
H -0.1794 -2.9958 -1.6833
O 0.5890 -4.1570 -0.1648
C 1.5157 0.7998 1.0463
C 1.1924 -1.8314 -0.4853
N 1.5614 -1.2262 2.3965
H -1.1270 -2.2767 2.0108
H 1.5143 -3.4979 -1.8260
N -0.9563 2.5364 -2.8746
C 0.1106 2.0823 -0.4107
H 0.6420 -2.8445 3.4493
O -2.6966 4.4084 -3.4200
H -0.1451 0.0433 2.1202
H 2.1528 -1.9900 0.0090
H -1.1405 5.0226 0.5673
H 2.0991 0.5535 0.1641
C -0.8354 3.1268 -0.5516
O -1.7266 3.4058 1.6183
C 0.1548 -1.3717 0.5393
O 0.6502 1.9251 0.7830
C -2.3471 4.3581 -2.1389
H 0.2188 0.9491 -3.4360
H -0.7254 -0.9781 0.0262
C 0.7036 -0.3767 1.5627
N 0.4737 1.3153 -1.4272
H 1.3293 -1.0669 -1.2502
C 0.9682 -2.5790 2.4430
H 2.1753 1.1593 1.8311
H 1.7019 -3.3179 2.1190
H -1.4048 -3.7633 0.1612
C -1.2735 3.9369 0.6356
H -0.5462 -4.6753 1.4134
C -0.2153 -2.5382 1.4675
C 0.7604 -3.1350 -1.1307
O -2.7991 5.0867 -1.2973

## O=Cc1c(OC[C@@H]2NC[C@H]3COCC[C@H]32)ncnc1C(=O)O, C14H17N3O5

Rotational constants (GHz): 0.685, 0.135, 0.116

39
C14H17N3O5
H 0.7734 0.6190 -1.7874
O -1.5665 -2.5293 0.3209
C -0.9074 1.5683 -0.7725
C 0.5994 1.2853 -0.9367
N 1.2185 2.5919 -1.1961
H 1.0064 1.2359 1.1851
C -1.0730 2.9892 -1.3328
H -1.9400 3.4836 -0.8942
N 1.8187 -2.9548 3.5254
C 0.4257 -2.6845 1.5891
O -2.2258 2.0733 -3.2802
N 1.8864 -0.9179 2.3124
C -1.8806 0.7418 -2.9378
C -1.2197 2.9689 -2.8507
H -2.8507 0.7059 -1.0476
H 0.4668 4.5344 -1.5156
C 0.8996 -3.4159 2.6585
O 0.9926 -5.3820 3.9907
H -0.9119 0.4923 -3.3912
O 0.6085 -0.6555 0.4320
C -1.8404 0.5573 -1.4324
C 2.2573 -1.7275 3.3062
H -1.5462 -0.4612 -1.1767
O -0.4730 -5.3310 2.3105
H -0.4058 -4.1689 0.1687
C 1.2092 0.6451 0.2910
H 2.0850 2.7240 -0.6947
H -1.5049 3.9543 -3.2161
H -2.6381 0.1022 -3.3851
H 1.6292 -4.7317 4.3393
C -0.5985 -3.1866 0.6139
H -0.2603 2.6953 -3.3069
H 2.2888 0.5250 0.1902
H 2.9914 -1.3366 3.9971
C 0.3931 -4.8043 2.9552
H -1.1238 1.5990 0.2996
C 0.9875 -1.3913 1.4625
H 0.1931 3.9407 0.1308
C 0.2358 3.6467 -0.9245